Computed effects of one substituent (gas phase, 298.15 K, ±3 kJ/mol)

**Bond dissociation enthalpy**

substituent	molecule	product	bond dissociation enthalpy (kJ/mol)
acetoxy	CSCOCOC(C)=O	[CH2]SC + CC(=O)OC[O]	325
trifluoromethyl	CSCOCC(F)(F)F	[CH2]SC + [O]CC(F)(F)F	336
methoxy	COCOCSC	COC[O] + [CH2]SC	329
formyl	CSCOCC=O	[CH2]SC + [O]CC=O	333
hydroxy	CSCOCO	[CH2]SC + [O]CO	328
nitro	CSCOC[N+](=O)[O-]	[CH2]SC + [O]C[N+](=O)[O-]	339
phenyl	CSCOCc1ccccc1	[CH2]SC + [O]Cc1ccccc1	334
mercapto	CSCOCS	[CH2]SC + [O]CS	334

**Hydrolysis of the C(=O)-N bond with O**

substituent	molecule	product	reaction enthalpy (kJ/mol)
ethyl	CCCC(=O)N(C)CCC	CCCC(=O)O + CCCNC	24
mercapto	CCCC(=O)N(C)CS	CCCC(=O)O + CNCS	21
cyclopropyl	CCCC(=O)N(C)CC1CC1	CCCC(=O)O + CNCC1CC1	22
benzyl	CCCC(=O)N(C)CCc1ccccc1	CCCC(=O)O + CNCCc1ccccc1	27
acetyl	CCCC(=O)N(C)CC(C)=O	CCCC(=O)O + CNCC(C)=O	24
carboxy	CCCC(=O)N(C)CC(=O)O	CCCC(=O)O + CNCC(=O)O	21
hydroxymethyl	CCCC(=O)N(C)CCO	CCCC(=O)O + CNCCO	23
2-furyl	CCCC(=O)N(C)Cc1ccco1	CCCC(=O)O + CNCc1ccco1	21

**Loss of hydrogen from the alcohol**

substituent	molecule	product	reaction enthalpy (kJ/mol)
phenyl	O=P(O)(O)OCC(O)c1ccccc1	O=C(COP(=O)(O)O)c1ccccc1 + [H][H]	59
methoxycarbonyl	COC(=O)C(O)COP(=O)(O)O	COC(=O)C(=O)COP(=O)(O)O + [H][H]	98
ethyl	CCC(O)COP(=O)(O)O	CCC(=O)COP(=O)(O)O + [H][H]	68
nitro	O=[N+]([O-])C(O)COP(=O)(O)O	O=C(COP(=O)(O)O)[N+](=O)[O-] + [H][H]	117
acetyl	CC(=O)C(O)COP(=O)(O)O	CC(=O)C(=O)COP(=O)(O)O + [H][H]	97
fluoro	O=P(O)(O)OCC(O)F	O=C(F)COP(=O)(O)O + [H][H]	46
trifluoromethoxy	O=P(O)(O)OCC(O)OC(F)(F)F	O=C(COP(=O)(O)O)OC(F)(F)F + [H][H]	53
formyl	O=CC(O)COP(=O)(O)O	O=CC(=O)COP(=O)(O)O + [H][H]	92